Distorted molecules, calculated positions (Å) and forces (eV/Å, ±0.009). Atoms in the order of the SMILES, hydrogens last

CC(=O)Oc1nccc(C=O)n1

Energy above the relaxed shape: 0.312 eV

Positions:
C1 -1.754 -0.828 -3.129
C2 -0.982 -0.113 -2.041
O3 -0.336 0.883 -2.181
O4 -1.150 -0.734 -0.815
C5 -0.500 -0.126 0.215
N6 -1.188 0.725 0.879
C7 -0.581 1.246 1.979
C8 0.784 0.949 2.276
C9 1.353 -0.021 1.462
C10 2.748 -0.422 1.720
O11 3.417 -0.066 2.624
N12 0.721 -0.572 0.406
H13 -1.626 -0.312 -4.062
H14 -2.826 -0.837 -2.851
H15 -1.458 -1.858 -3.181
H16 -1.096 1.960 2.543
H17 1.297 1.383 3.130
H18 3.124 -1.226 0.991

Forces:
C1 -0.722 0.387 1.082
C2 -0.462 -0.263 -0.198
O3 0.079 -0.074 0.169
O4 -0.313 0.010 -1.235
C5 0.706 -1.395 -1.047
N6 -0.723 1.862 2.531
C7 2.186 -1.027 -1.507
C8 -2.125 -0.004 -0.115
C9 -0.353 0.741 -0.210
C10 -0.041 -2.771 -2.523
O11 0.952 1.077 1.676
N12 1.140 0.200 0.996
H13 0.148 0.089 -0.272
H14 0.548 0.102 -0.122
H15 0.297 -0.461 -0.125
H16 -0.901 0.767 0.650
H17 -0.038 -0.165 -0.300
H18 -0.377 0.922 0.550

Bond to hydrogen, length, relaxed length, force on H away from its neighbour:
C1–H13 1.074 1.084 0.297
C1–H14 1.107 1.089 -0.562
C1–H15 1.073 1.087 0.531
C7–H16 1.046 1.081 1.318
C8–H17 1.087 1.080 -0.320
C10–H18 1.149 1.099 -1.118

C=CC[C@@H](C=C)C[C@H](C=C)CC=C

Energy above the relaxed shape: 0.460 eV

Positions:
C1 -3.194 0.169 3.172
C2 -2.873 0.595 1.977
C3 -2.084 -0.225 0.967
C4 -0.772 0.457 0.558
C5 0.150 0.594 1.749
C6 0.631 1.768 2.169
C7 -0.085 -0.406 -0.569
C8 1.174 0.207 -1.166
C9 0.895 1.414 -2.034
C10 -0.306 1.822 -2.464
C11 1.969 -0.804 -1.950
C12 2.505 -1.920 -1.125
C13 2.301 -3.197 -1.220
H14 -3.771 0.772 3.882
H15 -2.959 -0.816 3.531
H16 -3.099 1.593 1.684
H17 -2.709 -0.380 0.067
H18 -1.902 -1.214 1.403
H19 -0.957 1.436 0.170
H20 0.421 -0.337 2.225
H21 1.325 1.749 3.010
H22 0.434 2.687 1.692
H23 0.146 -1.374 -0.088
H24 -0.829 -0.605 -1.294
H25 1.801 0.596 -0.377
H26 1.755 1.970 -2.355
H27 -1.254 1.325 -2.194
H28 -0.390 2.678 -3.165
H29 1.318 -1.241 -2.746
H30 2.787 -0.278 -2.516
H31 3.227 -1.512 -0.298
H32 2.800 -3.925 -0.615
H33 1.669 -3.523 -2.017

Forces:
C1 -0.938 0.010 1.607
C2 1.034 -0.543 -1.318
C3 -0.708 0.331 0.193
C4 0.857 -1.257 -0.014
C5 -0.486 0.492 -0.847
C6 0.793 -1.562 0.909
C7 0.331 0.329 2.100
C8 -0.767 0.786 -0.119
C9 -0.916 -0.347 -0.063
C10 -0.322 0.346 -0.496
C11 -0.005 -0.635 -1.894
C12 2.518 3.238 2.372
C13 -0.289 -1.281 -0.638
H14 0.310 -0.066 -0.387
H15 0.183 -0.332 -0.094
H16 -0.288 0.658 -0.204
H17 0.267 0.069 0.293
H18 0.144 0.111 -0.144
H19 -0.301 0.688 -0.244
H20 0.100 -0.045 0.255
H21 -0.205 0.304 -0.163
H22 -0.335 0.829 -0.442
H23 0.098 0.266 -0.301
H24 -0.634 -0.220 -1.063
H25 0.282 -0.098 0.589
H26 0.398 0.158 -0.124
H27 0.673 0.270 -0.143
H28 0.067 -0.650 0.679
H29 0.287 0.321 0.421
H30 -0.497 -0.523 0.667
H31 -1.274 -0.942 -1.355
H32 0.025 -0.169 0.275
H33 -0.400 -0.536 -0.307

Bond to hydrogen, length, relaxed length, force on H away from its neighbour:
C1–H14 1.096 1.081 -0.450
C1–H15 1.074 1.083 0.313
C2–H16 1.064 1.086 0.734
C3–H17 1.107 1.094 -0.399
C3–H18 1.096 1.094 -0.134
C4–H19 1.069 1.094 0.771
C5–H20 1.080 1.087 0.176
C6–H21 1.091 1.081 -0.261
C6–H22 1.054 1.083 0.985
C7–H23 1.105 1.094 -0.343
C7–H24 1.058 1.094 1.216
C8–H25 1.080 1.095 0.559
C9–H26 1.073 1.085 0.438
C10–H27 1.104 1.081 -0.734
C10–H28 1.110 1.080 -0.935
C11–H29 1.117 1.093 -0.593
C11–H30 1.125 1.093 -0.941
C12–H31 1.171 1.086 -2.070
C13–H32 1.070 1.081 0.282
C13–H33 1.068 1.082 0.629

C=CC/C=C\[C@@H](C=O)c1ccc(C)cc1

Energy above the relaxed shape: 2.359 eV

Positions:
C1 -2.243 0.475 2.952
C2 -1.697 0.370 1.832
C3 -2.508 -0.069 0.621
C4 -2.550 0.906 -0.457
C5 -1.870 1.004 -1.544
C6 -0.874 -0.142 -2.017
C7 -0.427 -0.026 -3.415
O8 -0.647 1.023 -4.057
C9 0.343 -0.305 -1.051
C10 0.687 -1.454 -0.502
C11 1.820 -1.506 0.310
C12 2.545 -0.442 0.630
C13 3.712 -0.538 1.528
C14 2.258 0.744 0.051
C15 1.085 0.896 -0.873
H16 -1.556 0.845 3.835
H17 -3.320 0.273 3.243
H18 -0.581 0.664 1.534
H19 -2.141 -1.018 0.230
H20 -3.459 -0.332 0.923
H21 -3.209 1.798 -0.157
H22 -1.907 1.759 -2.236
H23 -1.364 -1.092 -1.970
H24 0.258 -0.793 -3.750
H25 0.151 -2.385 -0.763
H26 2.111 -2.537 0.733
H27 4.375 0.305 1.454
H28 3.404 -0.585 2.569
H29 4.242 -1.421 1.387
H30 2.695 1.626 0.267
H31 0.751 1.834 -1.185

Forces:
C1 -1.128 1.452 7.914
C2 3.467 -0.081 -6.883
C3 2.139 -1.351 -0.198
C4 -2.655 3.089 2.567
C5 3.003 -3.383 -1.909
C6 -0.735 0.238 2.137
C7 -0.008 3.975 -0.680
O8 0.521 -2.561 0.574
C9 -1.559 5.011 -3.091
C10 1.010 -3.261 0.825
C11 -1.416 -4.945 0.312
C12 2.043 1.256 0.595
C13 -0.485 0.810 1.305
C14 -5.234 0.496 -3.713
C15 2.808 -3.636 3.599
H16 -1.654 -0.762 -1.566
H17 1.514 0.148 -0.751
H18 -2.434 -0.693 1.152
H19 0.544 -0.124 0.048
H20 -2.236 -0.152 0.838
H21 0.890 -1.162 -0.759
H22 -0.413 1.915 -1.222
H23 -0.693 -0.760 0.145
H24 0.099 -0.481 -0.598
H25 0.269 0.633 0.362
H26 -0.450 1.709 -0.606
H27 0.267 0.315 -0.225
H28 -0.218 0.125 0.194
H29 1.070 -1.517 -0.520
H30 1.962 2.519 0.859
H31 -0.289 1.178 -0.707

Bond to hydrogen, length, relaxed length, force on H away from its neighbour:
C1–H16 1.178 1.080 -2.377
C1–H17 1.134 1.083 -1.657
C2–H18 1.192 1.085 -2.738
C3–H19 1.090 1.092 0.274
C3–H20 1.032 1.091 2.345
C4–H21 1.149 1.083 -1.611
C5–H22 1.025 1.082 2.251
C6–H23 1.070 1.096 0.999
C7–H24 1.082 1.105 0.589
C10–H25 1.106 1.083 -0.749
C11–H26 1.152 1.081 -1.866
C13–H27 1.075 1.089 0.427
C13–H28 1.087 1.090 0.242
C13–H29 1.039 1.088 1.905
C14–H30 1.008 1.082 3.240
C15–H31 1.043 1.084 1.363